**Computed interaction energies (gas phase, molecules kept rigid in the shapes that they have in contact, zero with the same shapes far apart, ±0.1 kcal/mol)**

N/N=C/Br and O=c1cc[nH]c(=O)[nH]1, N···H:

| distance (Å) | interaction energy (kcal/mol) |
| --- | --- |
| 1.52 | -5.8 |
| 1.72 | -12.7 |
| 1.92 | -14.3 |
| 2.12 | -13.4 |
| 2.32 | -11.7 |
| 2.62 | -9.0 |
| 2.92 | -6.8 |
| 3.42 | -4.2 |
| 3.92 | -2.7 |
| 4.92 | -1.3 |
| 5.92 | -0.7 |
| 7.92 | -0.3 |

[SiH3]/C=C/C[SiH3] and CC(C)=O, C···C:

| distance (Å) | interaction energy (kcal/mol) |
| --- | --- |
| 2.91 | -2.2 |
| 3.11 | -4.1 |
| 3.31 | -4.5 |
| 3.51 | -4.3 |
| 3.71 | -3.8 |
| 4.01 | -3.0 |
| 4.31 | -2.3 |
| 4.81 | -1.4 |
| 5.31 | -0.9 |
| 6.31 | -0.4 |
| 7.31 | -0.2 |
| 9.31 | -0.1 |

N[C@@H](Br)C(=O)O and N, H···N:

| distance (Å) | interaction energy (kcal/mol) |
| --- | --- |
| 1.31 | -4.3 |
| 1.51 | -12.3 |
| 1.71 | -14.0 |
| 1.91 | -13.0 |
| 2.11 | -11.2 |
| 2.41 | -8.4 |
| 2.71 | -6.1 |
| 3.21 | -3.5 |
| 3.71 | -2.1 |
| 4.71 | -0.9 |
| 5.71 | -0.4 |
| 7.71 | -0.1 |

O=C1CC[C@@H]1Br and c1cnc[nH]1, Br···C:

| distance (Å) | interaction energy (kcal/mol) |
| --- | --- |
| 3.56 | -5.3 |
| 3.76 | -7.5 |
| 3.96 | -8.1 |
| 4.16 | -7.7 |
| 4.36 | -7.0 |
| 4.66 | -5.8 |
| 4.96 | -4.6 |
| 5.46 | -3.2 |
| 5.96 | -2.2 |
| 6.96 | -1.1 |
| 7.96 | -0.6 |
| 9.96 | -0.3 |

ClCC1CCC1 and CCl, Cl···H:

| distance (Å) | interaction energy (kcal/mol) |
| --- | --- |
| 2.40 | -1.8 |
| 2.60 | -3.3 |
| 2.80 | -3.6 |
| 3.00 | -3.4 |
| 3.20 | -3.0 |
| 3.50 | -2.4 |
| 3.80 | -1.8 |
| 4.30 | -1.2 |
| 4.80 | -0.8 |
| 5.80 | -0.4 |
| 6.80 | -0.2 |
| 8.80 | -0.1 |

c1ccoc1 and CC(C)C, C···C:

| distance (Å) | interaction energy (kcal/mol) |
| --- | --- |
| 3.30 | -1.0 |
| 3.50 | -2.2 |
| 3.70 | -2.4 |
| 3.90 | -2.3 |
| 4.10 | -2.0 |
| 4.40 | -1.5 |
| 4.70 | -1.1 |
| 5.20 | -0.7 |
| 5.70 | -0.4 |
| 6.70 | -0.2 |
| 7.70 | -0.1 |
| 9.70 | 0.0 |